# Calculated acidities (isolated molecules, 298.15 K, machine-learned potential, ±0.5 kcal/mol)

## COC(=O)C1COO1

ion formed: atom | deprotonation enthalpy (kcal/mol)
COC(=O)[C-]1COO1: C | 365.8

## CN(CN)C(=O)Cc1ccccc1

CN(CN)C(=O)[CH-]c1ccccc1: C | 355.6
CN(C[NH-])C(=O)Cc1ccccc1: N | 377.0

## O=C(O)C1CN(CO)CCO1

O=C([O-])C1CN(CO)CCO1: O | 340.9
O=C(O)C1CN(C[O-])CCO1: O | 354.3
O=C(O)[C-]1CN(CO)CCO1: C | 366.0

## CC(C)c1nc(Cc2ccccc2)c[nH]1

CC(C)c1nc(Cc2ccccc2)c[n-]1: N | 345.6